# Reaction enthalpies from bond strengths (computed, gas phase, 298.15 K, bond dissociation enthalpies in kcal/mol, from a machine-learned potential, ±0.5 kcal/mol)

CC(=O)C1CC=CC(=O)C1 + S -> O=C1C=CCC(S)C1 + CC=O: ΔH 9.6 kcal/mol
  broken: C-C in CC(=O)C1CC=CC(=O)C1 81.2, S-H in S 90.9
  formed: C-S in O=C1C=CCC(S)C1 73.4, C-H in CC=O 89.1